Computed acidities (isolated molecules, 298.15 K, ±0.5 kcal/mol)

CS(=O)c1cc(-c2ccccc2)no1

ion formed: atom; deprotonation enthalpy (kcal/mol)
[CH2-]S(=O)c1cc(-c2ccccc2)no1: C; 362.2

CS(=O)c1cc(CCO)on1

CS(=O)c1cc(CC[O-])on1: O; 361.6
[CH2-]S(=O)c1cc(CCO)on1: C; 364.3

CS(=O)c1cc([N+](=O)[O-])on1

[CH2-]S(=O)c1cc([N+](=O)[O-])on1: C; 356.3

CS(=O)c1ccon1

[CH2-]S(=O)c1ccon1: C; 366.6

CSc1cc(C(C)=O)no1

[CH2-]C(=O)c1cc(SC)on1: C; 357.5